Tautomeric equilibria, calculated (isolated molecules, 298.15 K, machine-learned potential, ±0.5 kcal/mol)

tautomer A: tautomer B; ΔH (A to B) (kcal/mol); ΔG (A to B) (kcal/mol)
- COCC=CC(O)=CS(C)(=O)=O: COCC=CC(=O)CS(C)(=O)=O; -3.2; -3.9